**Bonds broken and formed (computed, gas phase, 298.15 K, bond dissociation enthalpies in kcal/mol, ±0.5 kcal/mol)**

CC(CN)CBr + BrBr (bromine) → BrCBr + CC(Br)CN
Broken: C-C in CC(CN)CBr 90.1, Br-Br in BrBr (bromine) 46.0
Formed: C-Br in BrCBr 65.5, C-Br in CC(Br)CN 72.8
ΔH = 136.1 - 138.3 = -2.2 kcal/mol